Reaction enthalpies from bond strengths, computed (isolated molecules, 298.15 K, bond dissociation enthalpies in kcal/mol, ±0.6 kcal/mol):

C=CC(OCC=CNC(C)=O)C(C)=O + N (ammonia) -> CN (methylamine) + C=CC(C=O)OCC=CNC(C)=O; broken C-C in C=CC(OCC=CNC(C)=O)C(C)=O 87.2, N-H in N (ammonia) 107.2; formed C-N in CN (methylamine) 84.2, C-H in C=CC(C=O)OCC=CNC(C)=O 91.2; ΔH 194.4 - 175.4 = 19.0 kcal/mol

C=CC(OCC=CNC(C)=O)c1cccs1 + [H][H] (hydrogen) -> CC=CNC(C)=O + C=CC(O)c1cccs1; broken C-O in C=CC(OCC=CNC(C)=O)c1cccs1 74.7, H-H in [H][H] (hydrogen) 104.1; formed C-H in CC=CNC(C)=O 84.6, O-H in C=CC(O)c1cccs1 107.3; ΔH 178.8 - 191.9 = -13.1 kcal/mol